Bond lengths and angles of C[S@@](=O)C1=CCC[C@H]1B(O)O, calculated (isolated molecules, atoms numbered as in the SMILES, hydrogens last)

bond: length (Å)
C1-S2: 1.794
S2=O3: 1.497
S2-C4: 1.763
C4=C5: 1.338
C5-C6: 1.504
C6-C7: 1.539
C7-C8: 1.548
C8-B9: 1.599
B9-O10: 1.347
B9-O11: 1.368
C8-C4: 1.514

angle: value (degrees)
C1-S2-O3: 105.0
C1-S2-C4: 97.6
O3-S2-C4: 108.0
S2-C4-C5: 120.8
S2-C4-C8: 126.5
C5-C4-C8: 112.6
C4-C5-C6: 110.6
C5-C6-C7: 102.7
C6-C7-C8: 105.0
C7-C8-B9: 114.1
C7-C8-C4: 100.6
B9-C8-C4: 113.5
C8-B9-O10: 124.4
C8-B9-O11: 116.6